**Enthalpies of isomers (calculated, gas phase, 298.15 K, ±1.4 kJ/mol)**

C7H10N2

isomer: enthalpy above the lowest of these (kJ/mol)
N#CC/C=N/CC1CC1: 155
C=C[C@@H](N)c1cc[nH]c1: 78
Cc1cncc(CN)c1: 0

C17H21N5O2

O=C(Nc1nnnc2ccccc12)[C@@]12CCCCC[C@H]1COCN2: 6
O=C(Nc1nnnc2ccccc12)[C@@]12CCCCC[C@@H]1COCN2: 0

C7H15N3O6S2

CN1C[C@@H](OCOCS(N)(=O)=O)[C@@H]([N+](=O)[O-])[C@H]1S: 9
CN1C[C@@H](OCOCS(N)(=O)=O)[C@@H]([N+](=O)[O-])[C@@H]1S: 6
CN1C[C@@H](OCOCS(N)(=O)=O)[C@H]([N+](=O)[O-])[C@H]1S: 3
CN1C[C@@H](OCOCS(N)(=O)=O)[C@H]([N+](=O)[O-])[C@@H]1S: 0

C11H16F3NO5S2

C[C@@]1(C(=O)O[C@@H](/C=N/O)OC(F)(F)F)SCC[C@H](CCO)S1: 8
C[C@@]1(C(=O)O[C@@H](/C=N\O)OC(F)(F)F)SCC[C@@H](CCO)S1: 0